Calculated reaction enthalpies from bond strengths (isolated molecules, 298.15 K, bond dissociation enthalpies in kJ/mol, ±3 kJ/mol)

C[Si](C)(C)PCCc1ccccc1 + ClCl -> Cl + C[Si](C)(C)PCCc1ccc(Cl)cc1
Broken: H-C in C[Si](C)(C)PCCc1ccccc1 473, Cl-Cl in ClCl 242
Formed: H-Cl in Cl 431, C-Cl in C[Si](C)(C)PCCc1ccc(Cl)cc1 407
ΔH = 715 - 838 = -123 kJ/mol

Cc1ccc(CPc2ccc(N)cc2)cc1 + [H][H] -> C + Nc1ccc(PCc2ccccc2)cc1
Broken: C-C in Cc1ccc(CPc2ccc(N)cc2)cc1 432, H-H in [H][H] 435
Formed: C-H in C 438, C-H in Nc1ccc(PCc2ccccc2)cc1 472
ΔH = 867 - 910 = -43 kJ/mol